Calculated reaction enthalpies from bond strengths (isolated molecules, 298.15 K, bond dissociation enthalpies in kcal/mol, ±0.5 kcal/mol)

O=[N+]([O-])c1coc(C2CC2)n1 + methane (C) → nitromethane (C[N+](=O)[O-]) + c1coc(C2CC2)n1
Broken: N-C in O=[N+]([O-])c1coc(C2CC2)n1 74.8, C-H in methane (C) 104.7
Formed: N-C in nitromethane (C[N+](=O)[O-]) 60.5, C-H in c1coc(C2CC2)n1 118.8
ΔH = 179.5 - 179.3 = 0.2 kcal/mol

C#CCC(Cl)CCc1cccs1 + water (O) → OC(Cl)CCc1cccs1 + propyne (C#CC)
Broken: C-C in C#CCC(Cl)CCc1cccs1 77.9, O-H in water (O) 118.6
Formed: C-O in OC(Cl)CCc1cccs1 96.8, C-H in propyne (C#CC) 91.5
ΔH = 196.5 - 188.3 = 8.2 kcal/mol

CC(CCCN)P(C)(C)=O + chlorine (ClCl) → CC(CCl)P(C)(C)=O + NCCCl
Broken: C-C in CC(CCCN)P(C)(C)=O 89.3, Cl-Cl in chlorine (ClCl) 57.8
Formed: C-Cl in CC(CCl)P(C)(C)=O 83.5, C-Cl in NCCCl 86.0
ΔH = 147.1 - 169.5 = -22.4 kcal/mol

O=C(CC(F)F)OCc1ccco1 + ammonia (N) → 2-aminomethylfuran (NCc1ccco1) + O=C(O)CC(F)F
Broken: C-O in O=C(CC(F)F)OCc1ccco1 74.8, N-H in ammonia (N) 107.2
Formed: C-N in 2-aminomethylfuran (NCc1ccco1) 70.3, O-H in O=C(O)CC(F)F 111.4
ΔH = 182.0 - 181.7 = 0.3 kcal/mol

NCC1CCC(O)CC1 + chlorine (ClCl) → OC1CCC(Cl)CC1 + NCCl
Broken: C-C in NCC1CCC(O)CC1 81.7, Cl-Cl in chlorine (ClCl) 57.8
Formed: C-Cl in OC1CCC(Cl)CC1 86.2, C-Cl in NCCl 81.9
ΔH = 139.5 - 168.1 = -28.6 kcal/mol